Vibrations (computed, isolated molecules, harmonic)

**C=C[C@H](N/C=C\C(C)=O)c1ccc(F)cc1, C13H14FNO**

Vibrational wavenumbers, cm⁻¹: 21, 29, 34, 52, 68, 83, 108, 136, 188, 192, 276, 300, 344, 368, 393, 405, 421, 437, 479, 516, 549, 594, 619, 642, 652, 731, 734, 756, 780, 803, 832, 847, 867, 905, 955, 959, 978, 982, 992, 998, 1021, 1034, 1050, 1083, 1110, 1130, 1176, 1181, 1228, 1236, 1266, 1290, 1306, 1323, 1328, 1331, 1362, 1391, 1411, 1446, 1454, 1474, 1487, 1519, 1552, 1636, 1646, 1659, 1692, 1704, 3009, 3045, 3115, 3151, 3158, 3162, 3163, 3175, 3186, 3216, 3216, 3216, 3246, 3459
Zero-point energy: 151.6 kcal/mol
Entropy at 298.15 K (vibrations below 60 cm^-1 counted as 60): 533.2 J/(mol K)
Rotational constants (GHz): 0.805, 0.283, 0.238

**N#C[C@H](Cl)CC[C@H]1CO1, C6H8ClNO**

Vibrational wavenumbers, cm⁻¹: 43, 73, 97, 150, 200, 231, 290, 369, 393, 483, 493, 562, 692, 770, 847, 884, 935, 951, 1000, 1030, 1090, 1112, 1129, 1164, 1179, 1224, 1256, 1289, 1295, 1333, 1364, 1404, 1460, 1480, 1487, 1535, 2294, 3043, 3052, 3099, 3103, 3117, 3126, 3129, 3214
Zero-point energy: 83.6 kcal/mol
Entropy at 298.15 K (vibrations below 60 cm^-1 counted as 60): 404.5 J/(mol K)
Rotational constants (GHz): 2.295, 0.803, 0.719

**O[C@H](Cl)CCS, C3H7ClOS**

Vibrational wavenumbers, cm⁻¹: 55, 182, 216, 266, 321, 363, 387, 557, 597, 659, 696, 804, 876, 910, 1042, 1059, 1162, 1212, 1238, 1286, 1342, 1350, 1397, 1469, 1474, 1483, 2697, 3039, 3079, 3091, 3135, 3136, 3673
Zero-point energy: 63.3 kcal/mol
Entropy at 298.15 K (vibrations below 60 cm^-1 counted as 60): 356.2 J/(mol K)
Rotational constants (GHz): 3.480, 1.363, 1.294

**C=C[C@H](O)C(=O)OCC(=O)OC, C7H10O5**

Vibrational wavenumbers, cm⁻¹: 28, 42, 52, 93, 108, 143, 160, 184, 226, 274, 300, 356, 358, 380, 394, 514, 576, 599, 622, 652, 716, 811, 916, 918, 958, 972, 1017, 1022, 1030, 1059, 1098, 1186, 1189, 1219, 1240, 1261, 1291, 1310, 1319, 1364, 1415, 1429, 1451, 1474, 1482, 1498, 1508, 1694, 1796, 1825, 3006, 3070, 3097, 3155, 3159, 3161, 3184, 3188, 3260, 3753
Zero-point energy: 108.0 kcal/mol
Entropy at 298.15 K (vibrations below 60 cm^-1 counted as 60): 475.0 J/(mol K)
Rotational constants (GHz): 2.733, 0.418, 0.395

**O=C(O)[C@H](CO)NC(F)(F)F, C4H6F3NO3**

Vibrational wavenumbers, cm⁻¹: 40, 42, 65, 144, 159, 200, 236, 301, 367, 415, 454, 548, 563, 593, 597, 630, 664, 714, 766, 789, 852, 926, 973, 1026, 1117, 1135, 1145, 1184, 1236, 1243, 1308, 1340, 1354, 1396, 1430, 1457, 1508, 1518, 1801, 3045, 3101, 3127, 3539, 3763, 3781
Zero-point energy: 75.2 kcal/mol
Entropy at 298.15 K (vibrations below 60 cm^-1 counted as 60): 430.3 J/(mol K)
Rotational constants (GHz): 1.625, 0.776, 0.615

**c1cc2c(nn1)CCSCC2, C8H10N2S**

Vibrational wavenumbers, cm⁻¹: 84, 109, 203, 212, 256, 296, 329, 403, 420, 504, 524, 597, 618, 664, 720, 735, 788, 816, 863, 924, 928, 949, 956, 990, 1036, 1041, 1069, 1123, 1152, 1175, 1191, 1214, 1248, 1257, 1280, 1305, 1330, 1354, 1373, 1412, 1464, 1466, 1474, 1481, 1489, 1599, 1628, 3038, 3044, 3045, 3050, 3087, 3104, 3106, 3109, 3181, 3199
Zero-point energy: 107.2 kcal/mol
Entropy at 298.15 K (vibrations below 60 cm^-1 counted as 60): 393.1 J/(mol K)
Rotational constants (GHz): 2.078, 0.718, 0.570